Distorted molecules: computed positions (Å) and forces (eV/Å, ±0.009); atoms in the order of the SMILES, hydrogens last

CC#C[C@H]1CC[C@H](CC(=O)O)C1=O

Energy above the relaxed shape: 1.700 eV

C1: at (2.098, -4.241, 1.341); force (-5.074, 0.918, -2.760)
C2: at (1.346, -2.997, 0.725); force (2.133, -2.818, 1.123)
C3: at (0.892, -2.039, 0.169); force (-0.780, 1.648, -0.445)
C4: at (0.267, -0.809, -0.375); force (-1.530, -2.568, 0.579)
C5: at (-1.276, -0.950, -0.612); force (0.698, 1.371, 0.775)
C6: at (-1.762, 0.552, -0.706); force (-0.740, -2.640, 1.638)
C7: at (-0.943, 1.150, 0.415); force (-1.343, 2.875, 0.702)
C8: at (-0.692, 2.722, 0.260); force (0.543, -2.016, 0.292)
C9: at (0.167, 2.983, -0.977); force (-2.586, 4.154, 4.293)
O10: at (0.672, 2.240, -1.680); force (2.314, -4.273, -3.498)
O11: at (0.309, 4.316, -1.110); force (-1.280, 0.304, 1.546)
C12: at (0.262, 0.336, 0.524); force (7.459, 3.083, 3.301)
O13: at (1.333, 0.711, 1.221); force (-5.131, -1.726, -2.800)
H14: at (1.245, -4.937, 1.592); force (1.153, 0.527, 0.108)
H15: at (2.674, -4.719, 0.588); force (0.716, -0.149, -0.452)
H16: at (2.598, -3.928, 2.166); force (1.594, 0.622, 2.292)
H17: at (0.729, -0.579, -1.306); force (0.436, 0.618, -0.712)
H18: at (-1.716, -1.471, 0.225); force (-0.162, -0.031, 0.309)
H19: at (-1.427, -1.508, -1.469); force (-0.632, -1.049, -1.756)
H20: at (-1.393, 0.890, -1.632); force (-0.141, 0.787, -1.188)
H21: at (-2.874, 0.597, -0.552); force (1.162, 0.324, -0.456)
H22: at (-1.426, 1.082, 1.407); force (-0.209, -0.261, -0.414)
H23: at (-1.630, 3.273, 0.225); force (-0.011, -0.124, -0.241)
H24: at (-0.171, 3.058, 1.168); force (0.106, 0.028, -0.515)
H25: at (0.861, 4.460, -1.841); force (1.307, 0.395, -1.722)

Bond to hydrogen, length, relaxed length, force on H away from its neighbour:
C1–H14 1.129 1.088 -1.172
C1–H15 1.062 1.089 0.776
C1–H16 1.014 1.089 2.842
C4–H17 1.064 1.096 0.945
C5–H18 1.080 1.091 0.321
C5–H19 1.034 1.087 2.114
C6–H20 1.053 1.089 1.248
C6–H21 1.124 1.088 -1.200
C7–H22 1.105 1.095 -0.264
C8–H23 1.088 1.090 -0.046
C8–H24 1.099 1.092 -0.367
O11–H25 0.927 0.965 2.197

N#CC[C@H](C#N)c1ccc(C(F)(F)F)cc1

Energy above the relaxed shape: 11.891 eV

N1: at (0.625, 3.680, -0.375); force (-3.442, -3.772, -7.646)
C2: at (0.153, 3.090, -1.423); force (3.150, 0.625, 7.527)
C3: at (-0.044, 1.722, -2.352); force (-3.967, 1.418, 4.832)
C4: at (0.792, 0.411, -1.883); force (0.166, 4.855, -0.514)
C5: at (0.649, -0.362, -3.048); force (-0.517, -3.325, -2.765)
N6: at (0.535, -0.978, -4.044); force (0.169, 1.173, 1.760)
C7: at (0.514, -0.020, -0.507); force (-2.997, -0.273, 1.577)
C8: at (1.004, 0.658, 0.647); force (-9.183, -10.613, 0.948)
C9: at (0.644, -0.080, 1.947); force (-7.312, -1.358, -18.073)
C10: at (-0.360, -0.895, 2.061); force (-4.350, -5.994, -5.607)
C11: at (-0.872, -1.672, 3.195); force (0.516, 13.381, -1.099)
F12: at (-0.428, -0.866, 4.221); force (-1.143, 3.091, 2.529)
F13: at (-0.347, -2.623, 3.566); force (3.830, -13.916, 1.529)
F14: at (-2.138, -1.589, 3.088); force (-3.466, -1.567, 1.089)
C15: at (-1.140, -1.526, 0.835); force (21.785, 15.729, -1.895)
C16: at (-0.681, -0.905, -0.440); force (0.040, -1.113, 2.808)
H17: at (-1.223, 1.623, -2.489); force (2.641, -0.175, 0.421)
H18: at (0.312, 2.256, -3.107); force (1.747, 0.662, -4.463)
H19: at (1.752, 0.888, -2.012); force (0.953, -0.296, 0.545)
H20: at (1.755, 1.156, 0.545); force (8.354, 6.175, -0.544)
H21: at (1.062, 0.164, 2.612); force (10.218, 5.982, 16.411)
H22: at (-1.852, -1.926, 0.779); force (-17.982, -10.571, -0.350)
H23: at (-1.254, -1.080, -1.390); force (0.795, -0.120, 0.982)

Bond to hydrogen, length, relaxed length, force on H away from its neighbour:
C3–H17 1.191 1.089 -2.648
C3–H18 0.991 1.090 4.385
C4–H19 1.080 1.090 0.651
C8–H20 0.907 1.081 10.370
C9–H21 0.822 1.080 20.236
C15–H22 0.819 1.079 20.830
C16–H23 1.123 1.082 -1.218

C#CCC[C@H](O)[S@](C)=O

Energy above the relaxed shape: 9.542 eV

C1: at (-2.646, 0.490, 2.122); force (-4.957, 1.113, 22.507)
C2: at (-2.515, 0.342, 1.062); force (4.001, -1.113, -20.699)
C3: at (-2.124, 0.495, -0.390); force (-3.490, 0.682, -2.480)
C4: at (-1.115, -0.467, -0.915); force (6.579, 9.628, -2.363)
C5: at (0.305, 0.053, -0.145); force (-1.645, -1.372, 1.225)
O6: at (0.667, 1.246, -0.794); force (-17.639, 8.758, 25.005)
S7: at (1.603, -1.111, -0.619); force (1.451, -0.002, 2.150)
C8: at (2.941, -0.495, 0.729); force (-2.777, -17.225, 3.215)
O9: at (2.064, -0.494, -1.864); force (0.577, -0.043, -1.720)
H10: at (-3.125, 0.365, 3.221); force (1.870, 0.715, -3.297)
H11: at (-1.916, 1.651, -0.762); force (-0.433, -3.120, 1.371)
H12: at (-3.035, 0.102, -1.049); force (1.026, 1.481, 1.495)
H13: at (-1.191, -1.372, -0.701); force (-1.397, -8.023, 1.656)
H14: at (-0.679, -0.274, -2.108); force (-1.992, -0.650, 3.307)
H15: at (0.250, -0.040, 1.145); force (-0.095, 1.048, -3.842)
H16: at (1.079, 1.033, -1.348); force (17.500, -8.463, -23.525)
H17: at (2.286, -0.965, 1.737); force (2.531, 1.952, -2.608)
H18: at (3.876, -1.149, 0.455); force (-1.848, 1.435, 0.851)
H19: at (2.983, 0.357, 0.522); force (0.736, 13.200, -2.249)

Bond to hydrogen, length, relaxed length, force on H away from its neighbour:
C1–H10 1.205 1.061 -3.823
C3–H11 1.232 1.090 -3.414
C3–H12 1.191 1.091 -2.101
C4–H13 0.933 1.092 8.275
C4–H14 1.285 1.092 -3.844
C5–H15 1.295 1.091 -3.900
O6–H16 0.723 0.974 30.512
C8–H17 1.291 1.088 -4.032
C8–H18 1.173 1.086 -2.471
C8–H19 0.878 1.088 13.378

C[C@H](CCC#N)N=[N+]=[N-]

Energy above the relaxed shape: 0.707 eV

C1: at (0.623, -0.693, 1.764); force (-0.097, 0.074, 0.052)
C2: at (0.359, -0.064, 0.409); force (0.692, 0.099, 0.015)
C3: at (-1.072, -0.289, -0.048); force (0.126, -0.065, -0.089)
C4: at (-1.378, 0.353, -1.402); force (-0.013, -0.004, -0.015)
C5: at (-1.200, 1.805, -1.361); force (0.005, 0.006, 0.002)
N6: at (-1.044, 2.948, -1.288); force (-0.003, -0.010, -0.003)
N7: at (1.226, -0.665, -0.638); force (2.639, 0.212, -0.182)
N8: at (2.516, -0.413, -0.482); force (-16.317, -2.090, -0.396)
N9: at (3.548, -0.268, -0.435); force (13.057, 1.758, 0.461)
H10: at (-0.015, -0.239, 2.521); force (-0.002, -0.007, 0.052)
H11: at (0.420, -1.762, 1.729); force (0.007, -0.019, -0.009)
H12: at (1.659, -0.547, 2.067); force (0.000, 0.000, 0.008)
H13: at (0.559, 1.012, 0.451); force (-0.100, 0.021, 0.080)
H14: at (-1.745, 0.108, 0.711); force (0.012, 0.008, 0.019)
H15: at (-1.249, -1.362, -0.127); force (-0.006, 0.002, -0.006)
H16: at (-0.714, -0.053, -2.164); force (0.013, 0.005, 0.011)
H17: at (-2.403, 0.140, -1.701); force (-0.014, 0.010, 0.000)

Bond to hydrogen, length, relaxed length, force on H away from its neighbour:
C1–H10 1.089 1.089 0.034
C1–H11 1.089 1.089 0.018
C1–H12 1.089 1.089 0.002
C2–H13 1.095 1.095 0.005
C3–H14 1.089 1.089 0.009
C3–H15 1.090 1.090 -0.001
C4–H16 1.089 1.089 -0.002
C4–H17 1.089 1.089 0.011